Computed enthalpies of isomers (gas phase, 298.15 K):

**C8H8N2O3 (±0.2 kcal/mol)**

isomer: ΔH relative to the lowest isomer listed (kcal/mol)
- O=[N+]([O-])c1ccc([C@@H]2N[C@H]2O)cc1: 0.5
- O=[N+]([O-])c1ccc([C@@H]2N[C@@H]2O)cc1: 0.0

**C11H14O2 (±0.6 kcal/mol)**

- C#CC[C@@H]1C=CCC[C@H]1CC(=O)O: 45.6
- OC[C@@H]1C=CCC[C@H]1c1ccco1: 38.1
- COC[C@@H](CC=O)c1ccccc1: 32.1
- O=CC[C@@H](O)CCc1ccccc1: 17.5
- CC(=O)C[C@@H](O)c1ccc(C)cc1: 9.6
- COC(=O)C[C@@H](C)c1ccccc1: 5.6
- CCCc1cccc(C(=O)OC)c1: 3.8
- CC(=O)c1cccc(C(C)C)c1O: 0.0

**C21H25NOS (±0.3 kcal/mol)**

- NC(=O)[C@@]12CCCC[C@@H]1[C@@H]1C[C@H](C#Cc3ccccc3)C[C@@]1(S)C2: 10.1
- NC(=O)[C@@]12CCCC[C@@H]1[C@H]1C[C@H](C#Cc3ccccc3)C[C@]1(S)C2: 5.5
- NC(=O)[C@@]12CCCC[C@@H]1[C@H]1C[C@@H](C#Cc3ccccc3)C[C@]1(S)C2: 4.9
- NC(=O)[C@@]12CCCC[C@@H]1[C@@H]1C[C@@H](C#Cc3ccccc3)C[C@]1(S)C2: 0.0

**C14H24FNS (±0.3 kcal/mol)**

- C[C@@]12CCCC[C@H]1C[C@@H]2NC[C@]1(F)CCSC1: 9.4
- C[C@@]12CCCC[C@@H]1C[C@H]2NC[C@]1(F)CCSC1: 0.4
- C[C@@]12CCCC[C@@H]1C[C@@H]2NC[C@@]1(F)CCSC1: 0.1
- C[C@@]12CCCC[C@@H]1C[C@@H]2NC[C@]1(F)CCSC1: 0.0